# Heats of reaction, computed (gas phase, 298.15 K, ±5 kJ/mol)

reaction: type; ΔH (kJ/mol)
- Oc1[nH]c(Sc2cc(Cl)ccc2F)cc1CN=Cn1cncn1 + O[N+](=O)[O-] (nitric acid) -> O=[N+]([O-])c1ncnn1C=NCc1cc(Sc2cc(Cl)ccc2F)[nH]c1O + O (water): nitration of the aromatic ring with nitric acid; -68.3
- Oc1[nH]c(Sc2cc(Cl)ccc2F)cc1CN=Cn1cncn1 + ClCl (chlorine) -> Oc1[nH]c(Sc2cc(Cl)ccc2F)cc1CN=Cn1ncnc1Cl + Cl (hydrogen chloride): chlorination of the aromatic ring; -102.6